Reaction enthalpies from bond strengths, calculated (isolated molecules, 298.15 K, bond dissociation enthalpies in kcal/mol, ±0.5 kcal/mol)

CC(C)(C)C1=CC1F + [H][H] → CC(C)(C)C1=CC1 + F; broken C-F in CC(C)(C)C1=CC1F 119.2, H-H in [H][H] 104.1; formed C-H in CC(C)(C)C1=CC1 99.4, F-H in F 136.3; ΔH 223.3 - 235.7 = -12.4 kcal/mol